Computed geometry (gas phase, Å, at the energy minimum)

36
C11H16N4O3S2
H -2.673 2.544 1.443
N 2.668 1.011 0.085
N 1.493 1.798 2.486
H -1.945 0.655 -2.644
H 0.390 0.589 -1.376
C -1.268 -0.193 -2.571
H 0.092 -2.032 0.866
O 2.539 -2.311 1.609
H -2.050 -2.019 -3.483
O 2.982 -1.673 -0.766
C -2.000 1.709 1.625
C -1.159 1.488 0.394
O -0.470 2.376 -0.081
H -0.909 -3.395 -1.904
C 1.559 0.510 2.143
C -1.993 -1.556 -2.501
H -0.603 -0.163 -3.434
C -1.174 -2.416 -1.514
S 2.214 -1.585 0.424
C -0.420 -0.132 -1.302
C 2.017 2.678 1.637
N -1.188 0.230 -0.126
H -3.016 -1.437 -2.149
C 2.611 2.290 0.443
H -1.735 -2.588 -0.591
H -2.576 0.833 1.918
H 3.024 3.016 -0.243
S 0.857 -0.653 3.266
C 0.074 -1.583 -1.200
H 1.947 3.721 1.913
H -1.332 1.989 2.438
H -1.855 -0.419 0.253
N 0.688 -2.002 0.048
C 2.150 0.129 0.926
H 0.238 0.319 3.949
H 0.821 -1.729 -1.979
SMILES: CC(=O)N[C@@H]1CCC[C@@H]1NS(=O)(=O)c1nccnc1S

30
C16H11NO2
C 2.992 1.050 -1.187
H -3.008 -3.664 -0.970
O 0.569 -0.718 -1.073
H 4.195 2.993 -3.692
H 0.384 1.202 2.253
C -1.508 -1.324 0.987
H 4.831 1.064 -2.280
C -0.351 0.415 2.192
C -1.144 0.105 3.316
H -1.005 0.659 4.236
N -2.066 -0.827 3.325
C 0.347 0.013 -0.146
H 0.411 3.194 -1.668
C -3.271 -2.526 2.202
C 2.267 3.222 -2.778
C -3.534 -3.277 1.089
H 1.984 4.064 -3.393
C 3.508 2.620 -2.946
H -3.818 -2.653 3.125
C -2.794 -3.067 -0.094
H 3.254 0.207 -0.565
C 3.867 1.535 -2.151
C 1.381 2.743 -1.819
C -2.259 -1.536 2.177
C -1.805 -2.119 -0.151
O 0.881 1.257 -0.033
C -0.520 -0.295 1.028
H -4.309 -4.030 1.111
H -1.238 -1.974 -1.056
C 1.759 1.665 -1.038
SMILES: O=C(Oc1ccccc1)c1ccnc2ccccc12

22
C9H12S
H -0.862 -2.403 -1.222
C -0.758 -0.277 -0.424
H -2.215 1.880 0.334
H -0.468 3.088 1.597
C 0.470 -1.753 0.508
H -1.386 3.063 -0.665
H 3.790 -3.402 0.796
H -0.257 -2.178 1.201
C -0.175 -1.620 -0.912
H 0.763 2.561 0.455
H 1.295 0.164 0.025
H -0.064 1.254 -1.753
C 1.757 -2.410 0.641
H 0.603 -1.485 -1.662
H -1.791 0.937 -1.902
C 2.839 -2.937 0.720
C -1.265 2.105 -0.157
C 0.412 -0.211 0.552
C -0.187 2.284 0.918
C -0.968 1.005 -1.189
S 0.122 0.832 1.978
H -1.656 -0.498 0.160
SMILES: C#C[C@@H]1C[C@@H]2CCCS[C@H]21